Computed geometry and vibrations (isolated molecules, Å, at the energy minimum)

**N#C[C@H]1CO[C@@H](CO)C1, C6H9NO2**

Harmonic vibrations (cm^-1): 49, 91, 147, 156, 241, 286, 313, 419, 491, 528, 533, 639, 670, 838, 900, 916, 930, 993, 1032, 1050, 1093, 1102, 1132, 1152, 1200, 1242, 1262, 1279, 1313, 1346, 1361, 1377, 1408, 1420, 1430, 1500, 1506, 1534, 2296, 3019, 3032, 3038, 3072, 3081, 3104, 3119, 3143, 3822
Zero-point energy: 93.8 kcal/mol
Entropy at 298.15 K (vibrations below 60 cm^-1 counted as 60): 386.5 J/(mol K)
Rotational constants (GHz): 3.483, 0.978, 0.918

18
C6H9NO2
N -0.24 3.67 -1.01
C -0.20 2.52 -1.07
C -0.13 1.06 -1.12
C 1.26 0.51 -0.82
O 1.05 -0.83 -0.42
C -0.33 -1.03 -0.03
C -0.34 -1.71 1.32
O 0.35 -0.96 2.29
C -0.96 0.35 -0.05
H -0.45 0.74 -2.11
H 1.92 0.53 -1.68
H 1.72 1.09 -0.00
H -0.80 -1.68 -0.77
H -1.37 -1.82 1.67
H 0.09 -2.71 1.21
H 1.26 -0.89 1.98
H -0.82 0.84 0.91
H -2.02 0.32 -0.28

**N#C[C@H]1CO[C@H](Cc2ccccc2)C1, C12H13NO**

Harmonic vibrations (cm^-1): 36, 52, 83, 105, 137, 156, 239, 260, 307, 379, 416, 433, 498, 513, 528, 534, 624, 629, 712, 723, 764, 808, 847, 864, 892, 902, 926, 950, 990, 1000, 1008, 1019, 1047, 1050, 1055, 1088, 1099, 1112, 1134, 1173, 1194, 1200, 1217, 1234, 1267, 1294, 1309, 1330, 1333, 1347, 1358, 1368, 1405, 1411, 1482, 1488, 1498, 1528, 1533, 1630, 1653, 2294, 3016, 3035, 3050, 3075, 3085, 3097, 3121, 3136, 3166, 3182, 3191, 3199, 3208
Zero-point energy: 141.6 kcal/mol
Entropy at 298.15 K (vibrations below 60 cm^-1 counted as 60): 455.3 J/(mol K)
Rotational constants (GHz): 1.021, 0.539, 0.453

27
C12H13NO
N 1.65 -1.66 3.65
C 1.14 -1.05 2.81
C 0.50 -0.26 1.76
C -0.60 0.67 2.29
O -0.76 1.63 1.26
C 0.47 1.81 0.56
C 0.19 1.73 -0.94
C -0.25 0.36 -1.38
C 0.66 -0.54 -1.94
C 0.28 -1.84 -2.27
C -1.03 -2.25 -2.04
C -1.95 -1.36 -1.50
C -1.56 -0.07 -1.17
C 1.44 0.75 1.10
H 0.08 -0.94 1.02
H -1.55 0.16 2.45
H -0.28 1.14 3.22
H 0.85 2.81 0.79
H 1.10 2.02 -1.47
H -0.58 2.46 -1.17
H 1.68 -0.22 -2.12
H 0.99 -2.52 -2.70
H -1.33 -3.26 -2.30
H -2.97 -1.67 -1.33
H -2.28 0.62 -0.74
H 2.04 0.30 0.31
H 2.10 1.18 1.85

**N#C[C@H]1CO[C@@H](Cl)C1, C5H6ClNO**

Harmonic vibrations (cm^-1): 22, 155, 193, 235, 328, 413, 493, 543, 620, 661, 795, 818, 942, 971, 1001, 1038, 1069, 1079, 1146, 1205, 1251, 1265, 1300, 1331, 1344, 1355, 1408, 1493, 1523, 2296, 3073, 3088, 3104, 3157, 3164, 3168
Zero-point energy: 67.3 kcal/mol
Entropy at 298.15 K (vibrations below 60 cm^-1 counted as 60): 359.1 J/(mol K)
Rotational constants (GHz): 2.612, 1.385, 1.134

14
C5H6ClNO
N 2.93 0.97 0.16
C 1.85 0.65 0.42
C 0.49 0.25 0.76
C -0.56 1.21 0.15
O -1.61 0.36 -0.31
C -1.01 -0.78 -0.80
Cl -0.29 -0.50 -2.44
C 0.09 -1.13 0.20
H 0.41 0.25 1.85
H -0.99 1.90 0.88
H -0.14 1.77 -0.68
H -1.77 -1.54 -0.94
H -0.33 -1.74 0.99
H 0.92 -1.66 -0.26

**N#C[C@H]1CO[C@H](F)C1, C5H6FNO**

Harmonic vibrations (cm^-1): 73, 120, 155, 240, 402, 490, 519, 534, 580, 799, 878, 891, 957, 966, 1011, 1057, 1104, 1106, 1167, 1198, 1254, 1307, 1323, 1348, 1380, 1386, 1420, 1490, 1536, 2298, 3075, 3084, 3097, 3134, 3140, 3161
Zero-point energy: 68.2 kcal/mol
Entropy at 298.15 K (vibrations below 60 cm^-1 counted as 60): 353.2 J/(mol K)
Rotational constants (GHz): 4.974, 1.343, 1.198

14
C5H6FNO
N 2.91 1.35 0.48
C 1.80 1.08 0.30
C 0.41 0.72 0.05
C 0.21 0.03 -1.31
O -0.83 -0.93 -1.10
C -1.28 -0.88 0.20
F -2.35 0.00 0.29
C -0.14 -0.33 1.03
H -0.19 1.62 0.11
H 1.10 -0.50 -1.62
H -0.09 0.73 -2.08
H -1.66 -1.86 0.48
H -0.47 0.09 1.97
H 0.59 -1.11 1.21

**N#C[C@H]1CO[C@@H](O)C1, C5H7NO2**

Harmonic vibrations (cm^-1): 42, 161, 179, 268, 371, 414, 512, 532, 549, 558, 755, 852, 892, 964, 986, 1028, 1064, 1088, 1103, 1142, 1209, 1252, 1269, 1309, 1314, 1343, 1379, 1412, 1443, 1497, 1524, 2296, 3052, 3087, 3089, 3100, 3150, 3158, 3829
Zero-point energy: 76.0 kcal/mol
Entropy at 298.15 K (vibrations below 60 cm^-1 counted as 60): 354.8 J/(mol K)
Rotational constants (GHz): 4.395, 1.396, 1.261

15
C5H7NO2
N 3.06 -0.82 -1.13
C 2.13 -0.24 -0.78
C 0.93 0.49 -0.37
C -0.28 0.24 -1.27
O -1.37 0.62 -0.45
C -1.12 0.07 0.82
O -1.55 -1.27 0.90
C 0.40 0.07 1.02
H 1.16 1.56 -0.37
H -0.29 0.86 -2.17
H -0.34 -0.81 -1.55
H -1.67 0.69 1.53
H -2.50 -1.28 0.74
H 0.72 -0.93 1.28
H 0.71 0.76 1.79

**N#C[C@H]1CO[C@@H]([N+](=O)[O-])C1, C5H6N2O3**

Harmonic vibrations (cm^-1): 36, 50, 158, 168, 241, 270, 337, 436, 517, 523, 547, 695, 708, 762, 863, 879, 952, 986, 1013, 1054, 1095, 1100, 1190, 1217, 1253, 1306, 1309, 1334, 1349, 1358, 1400, 1414, 1501, 1529, 1629, 2299, 3075, 3091, 3097, 3152, 3162, 3165
Zero-point energy: 74.7 kcal/mol
Entropy at 298.15 K (vibrations below 60 cm^-1 counted as 60): 390.9 J/(mol K)
Rotational constants (GHz): 2.655, 0.875, 0.817

16
C5H6N2O3
N -1.33 -2.91 1.35
C -0.90 -2.15 0.59
C -0.36 -1.18 -0.36
C -1.30 -0.01 -0.63
O -0.43 0.99 -1.15
C 0.76 0.94 -0.46
N 0.76 1.94 0.70
O 1.86 2.26 1.10
O -0.31 2.29 1.16
C 0.91 -0.47 0.14
H -0.16 -1.69 -1.30
H -1.77 0.34 0.30
H -2.06 -0.21 -1.38
H 1.58 1.26 -1.09
H 1.82 -0.96 -0.20
H 0.94 -0.43 1.23